Calculated reaction energies (isolated molecules, 298.15 K, ±2 to 5 kJ/mol):

reaction,type,ΔH (kJ/mol)
CSC1CCCCCC1SCc1ccncn1 + OO = CSC1CCCCCC1S(=O)Cc1ccncn1 + O,oxidation of the sulfur atom with hydrogen peroxide,-217
CSC1CCCCCC1SCc1ccncn1 + O[N+](=O)[O-] = CSC1CCCCCC1SCc1cc([N+](=O)[O-])ncn1 + O,nitration of the aromatic ring with nitric acid,-117
CSC1CCCCCC1SCc1ccncn1 + ClCl = CSC1CCCCC(Cl)C1SCc1ccncn1 + Cl,chlorination of a saturated carbon,-128
CSC1CCCCCC1SCc1ccncn1 + ClCl = CSC1CCCCCC1SCc1ncncc1Cl + Cl,chlorination of the aromatic ring,-122
C=CCC#CCC(N)=O + ClCl = C=CCC#CC(Cl)C(N)=O + Cl,chlorination of a saturated carbon,-97
C=CCC#CCC(N)=O + C = C=CC + CC#CCC(N)=O,exchange of groups with methane,8
C=CCC#CCC(N)=O + Br = NC(=O)CC#CCCCBr,addition of hydrogen bromide to the C=C bond,-79
C=CCC#CCC(N)=O + [H][H] = C=CCC=CCC(N)=O,hydrogenation of the C#C bond to C=C,-161
CCc1nsnc1NCc1cc(C(C)=O)ccc1C + O[N+](=O)[O-] = CCc1nsnc1NCc1c(C)ccc(C(C)=O)c1[N+](=O)[O-] + O,nitration of the aromatic ring with nitric acid,-104
CCc1nsnc1NCc1cc(C(C)=O)ccc1C + O = CCc1nsnc1NCc1cc(C(C)(O)O)ccc1C,hydration of the carbonyl group,-12
CCc1nsnc1NCc1cc(C(C)=O)ccc1C + O[N+](=O)[O-] = CCc1nsnc1NCc1cc(C(C)=O)cc([N+](=O)[O-])c1C + O,nitration of the aromatic ring with nitric acid,-110
CCc1nsnc1NCc1cc(C(C)=O)ccc1C + ClCl = CCc1nsnc1NCc1cc(C(=O)CCl)ccc1C + Cl,chlorination of a saturated carbon,-102